**Enthalpies of isomers, computed (gas phase, 298.15 K)**

**C10H16O (±0.2 kcal/mol)**

{"isomer": "C=C[C@@H]1C[C@@H](CC)CCC1=O", "enthalpy_above_the_lowest_of_these_kcal_per_mol": 1.1}
{"isomer": "C=C[C@@H]1C[C@H](CC)CCC1=O", "enthalpy_above_the_lowest_of_these_kcal_per_mol": 0.0}

**C5H5F3O (±0.19 kcal/mol)**

{"isomer": "O=C(/C=C\\C(F)F)CF", "enthalpy_above_the_lowest_of_these_kcal_per_mol": 1.7}
{"isomer": "O=C(/C=C/C(F)F)CF", "enthalpy_above_the_lowest_of_these_kcal_per_mol": 0.0}

**C7H8N2O4 (±0.6 kcal/mol)**

{"isomer": "COC(=O)c1cc(NC(C)=O)no1", "enthalpy_above_the_lowest_of_these_kcal_per_mol": 61.1}
{"isomer": "COC(=O)c1cc(OC(C)=O)n[nH]1", "enthalpy_above_the_lowest_of_these_kcal_per_mol": 42.9}
{"isomer": "CC(=O)Nc1nc(OC(C)=O)co1", "enthalpy_above_the_lowest_of_these_kcal_per_mol": 34.3}
{"isomer": "COC(=O)c1c[nH]c(OC(C)=O)n1", "enthalpy_above_the_lowest_of_these_kcal_per_mol": 30.3}
{"isomer": "CC(=O)[C@@H]1C(=O)NC(=O)[C@H]1C(N)=O", "enthalpy_above_the_lowest_of_these_kcal_per_mol": 0.0}